**Isomers, calculated (isolated molecules, 298.15 K)**

C5H8N2 (±0.3 kcal/mol):

| isomer | relative enthalpy (kcal/mol) |
| --- | --- |
| C/C(=C\N)CC#N | 0.0 |
| N#C[C@H]1CC[C@H]1N | 7.3 |
| C=CC1=NNCC1 | 20.4 |

C16H30N4O3 (±0.3 kcal/mol):

| isomer | relative enthalpy (kcal/mol) |
| --- | --- |
| CC(=O)N[C@H]1CCO[C@H](NCNC(=O)NC2CCCCC2)CC1 | 0.0 |
| CC(=O)N[C@H]1CCO[C@@H](NCNC(=O)NC2CCCCC2)CC1 | 1.9 |

C6H9NO (±0.18 kcal/mol):

| isomer | relative enthalpy (kcal/mol) |
| --- | --- |
| C#CC/C(CO)=N\C | 0.0 |
| C#CC/C(CO)=N/C | 2.6 |

C19H32N2O2 (±1 kcal/mol):

| isomer | relative enthalpy (kcal/mol) |
| --- | --- |
| CC[C@H](C)c1nc2c([nH]1)C[C@H](C(=O)OC)C[C@H](C)[C@H]2C(C)(C)C | 0.0 |
| C[C@]12CCC[C@](C[C@H]3CCN[C@H]4CCC[C@@H]34)(C(N)=O)[C@H]1CCO2 | 7.4 |
| O=C(O[C@H]1CCCC[C@H]1/C=N/C1CCCCCC1)N1CCCC1 | 10.8 |
| O=C(N[C@H]1CCCCCN1)[C@H]1CCC[C@@H]2CC[C@@H]3COC[C@H]3[C@@H]21 | 15.1 |

C13H17ClN4OS (±0.3 kcal/mol):

| isomer | relative enthalpy (kcal/mol) |
| --- | --- |
| CN(C)c1cccc([C@H](O)C[C@](C)(Cl)c2nnsn2)c1 | 0.0 |
| CN(C)c1cccc([C@H](O)C[C@@](C)(Cl)c2nnsn2)c1 | 0.1 |

C4H6N2O4 (±0.2 kcal/mol):

| isomer | relative enthalpy (kcal/mol) |
| --- | --- |
| COC(=O)C/N=C\[N+](=O)[O-] | 0.0 |
| COC(=O)C/N=C/[N+](=O)[O-] | 0.9 |